## Reaction enthalpies from bond strengths, computed (isolated molecules, 298.15 K, bond dissociation enthalpies in kcal/mol, ±0.6 kcal/mol)

C#Cc1cc2ccc([N+](=O)[O-])cc2o1 + S -> C#CS + O=[N+]([O-])c1ccc2ccoc2c1: ΔH 9.7 kcal/mol
  broken: C-C in C#Cc1cc2ccc([N+](=O)[O-])cc2o1 146.2, S-H in S 90.9
  formed: C-S in C#CS 107.5, C-H in O=[N+]([O-])c1ccc2ccoc2c1 119.9